## Bonds broken and formed, calculated (isolated molecules, 298.15 K, bond dissociation enthalpies in kJ/mol, ±2 kJ/mol)

CP(C)C1CCOC1=O + hydrogen chloride (Cl) -> O=C1OCCC1Cl + CPC: ΔH 65.6 kJ/mol
  broken: C-P in CP(C)C1CCOC1=O 288.0, Cl-H in hydrogen chloride (Cl) 431.1
  formed: C-Cl in O=C1OCCC1Cl 318.2, P-H in CPC 335.3

C#CCC(C=C)C(=O)O + chlorine (ClCl) -> chloroacetylene (C#CCl) + C=CC(CCl)C(=O)O: ΔH -47.0 kJ/mol
  broken: C-C in C#CCC(C=C)C(=O)O 525.0, Cl-Cl in chlorine (ClCl) 242.0
  formed: C-Cl in chloroacetylene (C#CCl) 458.6, C-Cl in C=CC(CCl)C(=O)O 355.4